## Computed reaction enthalpies from bond strengths (gas phase, 298.15 K, bond dissociation enthalpies in kJ/mol, from a machine-learned potential, ±1.9 kJ/mol)

O=CC1CCCC1 + F -> O=CC1CCCC1F + [H][H]: ΔH 72 kJ/mol
  broken: C-H in O=CC1CCCC1 405, F-H in F 570
  formed: C-F in O=CC1CCCC1F 468, H-H in [H][H] 435